# Calculated deprotonation enthalpies (isolated molecules, 298.15 K, ±0.02 eV)

## NCOC(=O)c1cccc(S)c1

ion formed	atom	deprotonation enthalpy (eV)
NCOC(=O)c1cccc([S-])c1	S	14.491

## Oc1coc(Cl)n1

ion formed	atom	deprotonation enthalpy (eV)
[O-]c1coc(Cl)n1	O	14.811

## C#CN1CCC(Br)CC1=O

ion formed	atom	deprotonation enthalpy (eV)
[C-]#CN1CCC(Br)CC1=O	C	16.019

## CC(C)(C)CNC(=O)CBr

ion formed	atom	deprotonation enthalpy (eV)
CC(C)(C)C[N-]C(=O)CBr	N	15.257
CC(C)(C)CNC(=O)[CH-]Br	C	15.844